Isomers of C10H14O2, calculated (isolated molecules, 298.15 K, ±2 kJ/mol)

| isomer | enthalpy above the lowest of these (kJ/mol) |
| --- | --- |
| COC(C)(OC)c1ccccc1 | 0 |
| O[C@@H](CC1CCC1)c1ccco1 | 87 |
| CC(=O)O[C@@H]1C[C@H]1/C=C/C1CC1 | 134 |
| C=C(CO/C=C/C=O)C1CCC1 | 173 |